Calculated isomers (gas phase, 298.15 K, from a machine-learned potential, ±0.3 kcal/mol):

C4H10N2O

isomer: ΔH relative to the lowest isomer listed (kcal/mol)
CC[C@@H](N)C(N)=O: 0.0
CC(=O)N[C@@H](C)N: 1.5
CC(=O)NCCN: 5.9
CN(C)CC(N)=O: 12.7
C=CCC(N)(N)O: 20.4
NC/C=C(\O)CN: 28.1
CN(/C=C\N)CO: 38.4
CN(/C=C\O)CN: 39.6
N/C=C\OCCN: 41.2
CC/C(CN)=N\O: 51.5
C/C(=N\O)N(C)C: 56.7
CN(C)C/C=N/O: 66.2

C15H14O2

C(=C/[C@@H]1C[C@H]1c1ccco1)/Oc1ccccc1: 0.0
C(=C/[C@@H]1C[C@@H]1c1ccco1)/Oc1ccccc1: 0.7
C(=C\[C@@H]1C[C@@H]1c1ccco1)/Oc1ccccc1: 0.8
C(=C\[C@@H]1C[C@H]1c1ccco1)/Oc1ccccc1: 1.8

C6H11NO3

NC(=O)[C@@H](O)/C=C\CCO: 0.0
NC(=O)[C@@H](O)/C=C/CCO: 0.4

C12H19F3O

CC(=O)[C@@H]1CC[C@@]1(CC(C)(C)C)C(F)(F)F: 0.0
CC(=O)[C@@H]1CC[C@]1(CC(C)(C)C)C(F)(F)F: 1.7